Computed positions (Å), relaxed molecules. Atoms in the order of the SMILES, hydrogens last

| atom | x (Å) | y (Å) | z (Å) |
| --- | --- | --- | --- |
| C1 | -4.388 | -2.434 | -0.541 |
| O2 | -4.018 | -1.455 | -1.499 |
| O3 | -2.715 | -1.849 | -1.970 |
| C4 | -1.732 | -1.133 | -1.327 |
| C5 | -0.433 | -1.546 | -1.613 |
| C6 | 0.633 | -0.880 | -1.034 |
| C7 | 0.432 | 0.194 | -0.160 |
| C8 | 1.577 | 0.900 | 0.455 |
| C9 | 2.748 | 1.128 | -0.273 |
| C10 | 3.825 | 1.793 | 0.302 |
| C11 | 3.748 | 2.243 | 1.616 |
| C12 | 2.588 | 2.023 | 2.349 |
| C13 | 1.513 | 1.355 | 1.774 |
| C14 | -0.880 | 0.579 | 0.109 |
| C15 | -1.968 | -0.070 | -0.468 |
| H16 | -5.387 | -2.143 | -0.225 |
| H17 | -3.708 | -2.420 | 0.311 |
| H18 | -4.412 | -3.424 | -0.993 |
| H19 | -0.277 | -2.384 | -2.277 |
| H20 | 1.640 | -1.216 | -1.243 |
| H21 | 2.807 | 0.804 | -1.303 |
| H22 | 4.719 | 1.966 | -0.279 |
| H23 | 4.584 | 2.762 | 2.064 |
| H24 | 2.520 | 2.362 | 3.373 |
| H25 | 0.624 | 1.165 | 2.360 |
| H26 | -1.063 | 1.423 | 0.760 |
| H27 | -2.976 | 0.254 | -0.270 |

Bonds of each atom but hydrogen, with their lengths:
C1: O2 1.419, H16 1.087, H17 1.090, H18 1.089
O2: C1 1.419, O3 1.440
O3: O2 1.440, C4 1.376
C4: O3 1.376, C5 1.393, C15 1.387
C5: C4 1.393, C6 1.384, H19 1.080
C6: C5 1.384, C7 1.399, H20 1.082
C7: C6 1.399, C8 1.479, C14 1.394
C8: C7 1.479, C9 1.398, C13 1.397
C9: C8 1.398, C10 1.390, H21 1.081
C10: C9 1.390, C11 1.391, H22 1.080
C11: C10 1.391, C12 1.390, H23 1.081
C12: C11 1.390, C13 1.390, H24 1.081
C13: C8 1.397, C12 1.390, H25 1.082
C14: C7 1.394, C15 1.392, H26 1.081
C15: C4 1.387, C14 1.392, H27 1.077

Aromatic bonds: C4:C5, C4:C15, C5:C6, C6:C7, C7:C14, C8:C9, C8:C13, C9:C10, C10:C11, C11:C12, C12:C13, C14:C15

SMILES: COOc1ccc(-c2ccccc2)cc1

---

| atom | x (Å) | y (Å) | z (Å) |
| --- | --- | --- | --- |
| F1 | 0.298 | -3.687 | 3.263 |
| C2 | -0.283 | -2.454 | 3.283 |
| F3 | -1.277 | -2.513 | 4.213 |
| C4 | -0.856 | -2.153 | 1.947 |
| C5 | -0.572 | -1.070 | 1.209 |
| C6 | 0.284 | 0.040 | 1.598 |
| C7 | 0.687 | 1.031 | 0.781 |
| C8 | 0.449 | 1.139 | -0.665 |
| C9 | 0.540 | 0.040 | -1.524 |
| C10 | 0.311 | 0.175 | -2.888 |
| C11 | -0.010 | 1.424 | -3.401 |
| Cl12 | -0.300 | 1.600 | -5.097 |
| C13 | -0.086 | 2.539 | -2.576 |
| C14 | 0.155 | 2.390 | -1.217 |
| H15 | 0.462 | -1.744 | 3.635 |
| H16 | -1.546 | -2.900 | 1.578 |
| H17 | -1.051 | -0.990 | 0.241 |
| H18 | 0.572 | 0.116 | 2.638 |
| H19 | 1.229 | 1.857 | 1.226 |
| H20 | 0.823 | -0.925 | -1.129 |
| H21 | 0.390 | -0.675 | -3.549 |
| H22 | -0.325 | 3.504 | -2.995 |
| H23 | 0.102 | 3.256 | -0.571 |

Bonds of each atom but hydrogen, with their lengths:
F1: C2 1.363
C2: F1 1.363, F3 1.363, C4 1.485, H15 1.088
F3: C2 1.363
C4: C2 1.485, C5 1.341, H16 1.082
C5: C4 1.341, C6 1.455, H17 1.083
C6: C5 1.455, C7 1.346, H18 1.082
C7: C6 1.346, C8 1.469, H19 1.084
C8: C7 1.469, C9 1.398, C14 1.399
C9: C8 1.398, C10 1.390, H20 1.080
C10: C9 1.390, C11 1.388, H21 1.080
C11: C10 1.388, Cl12 1.730, C13 1.389
Cl12: C11 1.730
C13: C11 1.389, C14 1.388, H22 1.079
C14: C8 1.399, C13 1.388, H23 1.082

Double bonds: C4=C5, C6=C7
Aromatic bonds: C8:C9, C8:C14, C9:C10, C10:C11, C11:C13, C13:C14

C4=C5 Z: C2 and C6 on the same side
C6=C7 Z: C5 and C8 on the same side

SMILES: FC(F)/C=C\C=C/c1ccc(Cl)cc1

---

| atom | x (Å) | y (Å) | z (Å) |
| --- | --- | --- | --- |
| O1 | -1.684 | -0.336 | -3.896 |
| S2 | -0.526 | -0.599 | -3.147 |
| O3 | 0.701 | -0.999 | -3.733 |
| O4 | -0.937 | -1.643 | -2.051 |
| O5 | -0.257 | 0.701 | -2.280 |
| C6 | 1.005 | 0.762 | -1.604 |
| O7 | 1.120 | -0.217 | -0.622 |
| C8 | 0.487 | 0.009 | 0.589 |
| C9 | 0.947 | -0.762 | 1.651 |
| C10 | 0.360 | -0.620 | 2.899 |
| C11 | -0.676 | 0.290 | 3.089 |
| C12 | -1.127 | 1.049 | 2.018 |
| C13 | -0.556 | 0.911 | 0.755 |
| H14 | -0.156 | -1.842 | -1.512 |
| H15 | 1.800 | 0.580 | -2.318 |
| H16 | 1.038 | 1.764 | -1.182 |
| H17 | 1.761 | -1.452 | 1.484 |
| H18 | 0.718 | -1.217 | 3.726 |
| H19 | -1.132 | 0.400 | 4.063 |
| H20 | -1.940 | 1.747 | 2.153 |
| H21 | -0.944 | 1.476 | -0.079 |

Bonds of each atom but hydrogen, with their lengths:
O1: S2 1.404
S2: O1 1.404, O3 1.417, O4 1.568, O5 1.586
O3: S2 1.417
O4: S2 1.568, H14 0.970
O5: S2 1.586, C6 1.433
C6: O5 1.433, O7 1.391, H15 1.084, H16 1.088
O7: C6 1.391, C8 1.385
C8: O7 1.385, C9 1.391, C13 1.389
C9: C8 1.391, C10 1.386, H17 1.080
C10: C9 1.386, C11 1.392, H18 1.081
C11: C10 1.392, C12 1.388, H19 1.081
C12: C11 1.388, C13 1.393, H20 1.080
C13: C8 1.389, C12 1.393, H21 1.080

Double bonds: O1=S2, S2=O3
Aromatic bonds: C8:C9, C8:C13, C9:C10, C10:C11, C11:C12, C12:C13

SMILES: O=S(=O)(O)OCOc1ccccc1

---

| atom | x (Å) | y (Å) | z (Å) |
| --- | --- | --- | --- |
| C1 | -0.859 | -1.338 | 1.304 |
| N2 | 0.087 | -0.744 | 0.378 |
| C3 | -0.448 | 0.231 | -0.472 |
| C4 | -1.673 | 0.771 | -0.419 |
| C5 | -2.111 | 1.878 | -1.302 |
| C6 | -1.133 | 2.865 | -1.870 |
| C7 | -2.095 | 3.299 | -0.798 |
| C8 | 0.918 | -1.733 | -0.316 |
| C9 | 1.977 | -2.370 | 0.574 |
| C10 | 2.945 | -1.356 | 1.160 |
| O11 | 2.342 | -0.525 | 2.135 |
| H12 | -1.294 | -0.562 | 1.930 |
| H13 | -0.339 | -2.041 | 1.950 |
| H14 | -1.668 | -1.861 | 0.780 |
| H15 | 0.257 | 0.582 | -1.217 |
| H16 | -2.399 | 0.412 | 0.299 |
| H17 | -2.950 | 1.641 | -1.944 |
| H18 | -0.095 | 2.770 | -1.590 |
| H19 | -1.301 | 3.219 | -2.876 |
| H20 | -1.690 | 3.461 | 0.189 |
| H21 | -2.912 | 3.947 | -1.076 |
| H22 | 0.283 | -2.507 | -0.768 |
| H23 | 1.421 | -1.214 | -1.133 |
| H24 | 2.535 | -3.084 | -0.037 |
| H25 | 1.521 | -2.940 | 1.386 |
| H26 | 3.373 | -0.752 | 0.350 |
| H27 | 3.769 | -1.866 | 1.657 |
| H28 | 1.539 | -0.182 | 1.723 |

Bonds of each atom but hydrogen, with their lengths:
C1: N2 1.451, H12 1.088, H13 1.087, H14 1.097
N2: C1 1.451, C3 1.400, C8 1.466
C3: N2 1.400, C4 1.340, H15 1.084
C4: C3 1.340, C5 1.482, H16 1.082
C5: C4 1.482, C6 1.501, C7 1.508, H17 1.083
C6: C5 1.501, C7 1.504, H18 1.079, H19 1.080
C7: C5 1.508, C6 1.504, H20 1.079, H21 1.079
C8: N2 1.466, C9 1.523, H22 1.098, H23 1.091
C9: C8 1.523, C10 1.519, H24 1.093, H25 1.092
C10: C9 1.519, O11 1.416, H26 1.097, H27 1.089
O11: C10 1.416, H28 0.966

Double bond: C3=C4

C3=C4 E: N2 and C5 on opposite sides

SMILES: CN(/C=C/C1CC1)CCCO

---

| atom | x (Å) | y (Å) | z (Å) |
| --- | --- | --- | --- |
| O1 | 0.944 | -3.635 | 0.574 |
| C2 | 0.840 | -2.469 | 0.846 |
| C3 | 0.309 | -1.450 | -0.069 |
| C4 | 0.185 | -0.156 | 0.257 |
| C5 | -0.347 | 0.903 | -0.599 |
| C6 | -0.915 | 0.657 | -1.854 |
| C7 | -1.404 | 1.694 | -2.630 |
| C8 | -1.326 | 2.998 | -2.152 |
| Cl9 | -1.936 | 4.294 | -3.119 |
| C10 | -0.771 | 3.273 | -0.911 |
| C11 | -0.289 | 2.222 | -0.143 |
| O12 | 1.218 | -1.951 | 2.052 |
| C13 | 1.653 | -2.893 | 2.993 |
| Cl14 | 0.278 | -3.604 | 3.869 |
| H15 | 0.020 | -1.844 | -1.033 |
| H16 | 0.509 | 0.154 | 1.243 |
| H17 | -0.987 | -0.354 | -2.230 |
| H18 | -1.848 | 1.502 | -3.596 |
| H19 | -0.719 | 4.291 | -0.555 |
| H20 | 0.145 | 2.428 | 0.827 |
| H21 | 2.255 | -2.357 | 3.715 |
| H22 | 2.187 | -3.707 | 2.518 |

Bonds of each atom but hydrogen, with their lengths:
O1: C2 1.202
C2: O1 1.202, C3 1.469, O12 1.366
C3: C2 1.469, C4 1.340, H15 1.081
C4: C3 1.340, C5 1.462, H16 1.083
C5: C4 1.462, C6 1.399, C11 1.397
C6: C5 1.399, C7 1.384, H17 1.081
C7: C6 1.384, C8 1.391, H18 1.080
C8: C7 1.391, Cl9 1.728, C10 1.387
Cl9: C8 1.728
C10: C8 1.387, C11 1.388, H19 1.080
C11: C5 1.397, C10 1.388, H20 1.082
O12: C2 1.366, C13 1.401
C13: O12 1.401, Cl14 1.779, H21 1.082, H22 1.083
Cl14: C13 1.779

Double bonds: O1=C2, C3=C4
Aromatic bonds: C5:C6, C5:C11, C6:C7, C7:C8, C8:C10, C10:C11

C3=C4 E: C2 and C5 on opposite sides

SMILES: O=C(/C=C/c1ccc(Cl)cc1)OCCl

---

| atom | x (Å) | y (Å) | z (Å) |
| --- | --- | --- | --- |
| C1 | 0.868 | -0.116 | 1.765 |
| C2 | 0.146 | -0.121 | 0.648 |
| C3 | 0.573 | 0.342 | -0.693 |
| C4 | 1.997 | 0.157 | -1.137 |
| C5 | 0.912 | -0.681 | -1.749 |
| S6 | -1.467 | -0.901 | 0.737 |
| C7 | -2.424 | 0.578 | 0.370 |
| O8 | -1.734 | -1.228 | 2.158 |
| H9 | 0.449 | -0.520 | 2.677 |
| H10 | 1.870 | 0.289 | 1.773 |
| H11 | 0.084 | 1.238 | -1.052 |
| H12 | 2.435 | 0.937 | -1.740 |
| H13 | 2.672 | -0.328 | -0.450 |
| H14 | 0.615 | -0.477 | -2.766 |
| H15 | 0.861 | -1.718 | -1.454 |
| H16 | -2.210 | 1.321 | 1.136 |
| H17 | -3.471 | 0.286 | 0.403 |
| H18 | -2.173 | 0.945 | -0.623 |

Bonds of each atom but hydrogen, with their lengths:
C1: C2 1.330, H9 1.082, H10 1.081
C2: C1 1.330, C3 1.482, S6 1.794
C3: C2 1.482, C4 1.503, C5 1.509, H11 1.082
C4: C3 1.503, C5 1.501, H12 1.079, H13 1.078
C5: C3 1.509, C4 1.501, H14 1.079, H15 1.079
S6: C2 1.794, C7 1.799, O8 1.482
C7: S6 1.799, H16 1.088, H17 1.087, H18 1.088
O8: S6 1.482

Double bonds: C1=C2, S6=O8

SMILES: C=C(C1CC1)[S@](C)=O